## Computed conformers (gas phase, atoms numbered as in the SMILES, hydrogens last, ±0.1 kcal/mol)

### NCc1ccccc1OCc1c[nH]cc1[N+](=O)[O-]

| conformer | shape | ΔE (kcal/mol) |
| --- | --- | --- |
| 1 | H19-N1-C2-C3 52°; N1-C2-C3-C4 112°; C7-C8-O9-C10 1°; C8-O9-C10-C11 -179°; O9-C10-C11-C12 0° | 0.00 |
| 2 | H19-N1-C2-C3 59°; N1-C2-C3-C4 0°; C7-C8-O9-C10 0°; C8-O9-C10-C11 180°; O9-C10-C11-C12 0° | 1.47 |
| 3 | H19-N1-C2-C3 68°; N1-C2-C3-C4 6°; C7-C8-O9-C10 -6°; C8-O9-C10-C11 81°; O9-C10-C11-C12 4° | 2.04 |
| 4 | H19-N1-C2-C3 -60°; N1-C2-C3-C4 -112°; C7-C8-O9-C10 -16°; C8-O9-C10-C11 -168°; O9-C10-C11-C12 -109° | 2.28 |

### NCc1cccn1[C@@H](O)c1nsc(Cl)n1

| conformer | shape | ΔE (kcal/mol) |
| --- | --- | --- |
| 1 | H16-N1-C2-C3 68°; N1-C2-C3-C4 -119°; C6-N7-C8-O9 114°; N7-C8-O9-H24 55°; N7-C8-C10-N11 -114°; hydrogen bond O9-H···N1 1.83 Å | 0.00 |
| 2 | H16-N1-C2-C3 -50°; N1-C2-C3-C4 132°; C6-N7-C8-O9 163°; N7-C8-O9-H24 61°; N7-C8-C10-N11 117°; hydrogen bond O9-H···N1 1.74 Å | 0.86 |
| 3 | H16-N1-C2-C3 -173°; N1-C2-C3-C4 132°; C6-N7-C8-O9 162°; N7-C8-O9-H24 63°; N7-C8-C10-N11 -89°; hydrogen bond O9-H···N1 1.76 Å | 2.22 |
| 4 | H16-N1-C2-C3 -59°; N1-C2-C3-C4 121°; C6-N7-C8-O9 -44°; N7-C8-O9-H24 89°; N7-C8-C10-N11 88°; hydrogen bond O9-H···N15 2.19 Å | 3.95 |

### NCc1cccnc1C(F)F

| conformer | shape | ΔE (kcal/mol) |
| --- | --- | --- |
| 1 | H12-N1-C2-C3 74°; N1-C2-C3-C4 22°; N7-C8-C9-F10 -113° | 0.00 |
| 2 | H12-N1-C2-C3 -54°; N1-C2-C3-C4 88°; N7-C8-C9-F10 -125° | 0.04 |
| 3 | H12-N1-C2-C3 178°; N1-C2-C3-C4 82°; N7-C8-C9-F10 116° | 2.53 |
| 4 | H12-N1-C2-C3 -60°; N1-C2-C3-C4 -88°; N7-C8-C9-F10 120° | 3.34 |
| 5 | H12-N1-C2-C3 73°; N1-C2-C3-C4 18°; N7-C8-C9-F10 4° | 3.46 |

### NCc1cccnc1OC(F)(F)F

| conformer | shape | ΔE (kcal/mol) |
| --- | --- | --- |
| 1 | H14-N1-C2-C3 -55°; N1-C2-C3-C4 110°; N7-C8-O9-C10 4°; C8-O9-C10-F11 179° | 0.00 |
| 2 | H14-N1-C2-C3 74°; N1-C2-C3-C4 9°; N7-C8-O9-C10 -6°; C8-O9-C10-F11 65° | 0.13 |
| 3 | H14-N1-C2-C3 -68°; N1-C2-C3-C4 101°; N7-C8-O9-C10 -4°; C8-O9-C10-F11 63° | 1.73 |

### NCc1ccn(B(O)O)n1

| conformer | shape | ΔE (kcal/mol) |
| --- | --- | --- |
| 1 | H11-N1-C2-C3 -58°; N1-C2-C3-C4 85°; C5-N6-B7-O8 0°; N6-B7-O8-H17 180°; N6-B7-O9-H18 0°; hydrogen bond O9-H···N10 2.25 Å | 0.00 |
| 2 | H11-N1-C2-C3 -60°; N1-C2-C3-C4 67°; C5-N6-B7-O8 1°; N6-B7-O8-H17 -180°; N6-B7-O9-H18 0°; hydrogen bond O9-H···N10 2.24 Å | 1.50 |
| 3 | H11-N1-C2-C3 -58°; N1-C2-C3-C4 77°; C5-N6-B7-O8 0°; N6-B7-O8-H17 -180°; N6-B7-O9-H18 -180° | 8.24 |
| 4 | H11-N1-C2-C3 176°; N1-C2-C3-C4 -65°; C5-N6-B7-O8 0°; N6-B7-O8-H17 -180°; N6-B7-O9-H18 -179° | 10.02 |

### NCc1ccnc(NCB(O)O)c1CC(=O)[C@@H]1CCC[C@@H]1/C=N\O

| conformer | shape | ΔE (kcal/mol) |
| --- | --- | --- |
| 1 | H25-N1-C2-C3 168°; N1-C2-C3-C4 -120°; N6-C7-N8-C9 16°; C7-N8-C9-B10 -76°; N8-C9-B10-O11 56°; hydrogen bond O11-H···N6 1.83 Å | 0.00 |
| 2 | H25-N1-C2-C3 61°; N1-C2-C3-C4 -116°; N6-C7-N8-C9 -22°; C7-N8-C9-B10 -54°; N8-C9-B10-O11 159°; hydrogen bond O12-H···O16 2.01 Å | 0.74 |
| 3 | H25-N1-C2-C3 -54°; N1-C2-C3-C4 113°; N6-C7-N8-C9 23°; C7-N8-C9-B10 142°; N8-C9-B10-O11 4°; hydrogen bond N8-H···O11 2.07 Å; hydrogen bond O11-H···N23 2.16 Å | 3.33 |
| 4 | H25-N1-C2-C3 -62°; N1-C2-C3-C4 115°; N6-C7-N8-C9 -11°; C7-N8-C9-B10 63°; N8-C9-B10-O11 35° | 4.87 |